Relaxed molecules: calculated positions (Å); atoms in the order of the SMILES, hydrogens last

# COC/C=C/C=C/CC(=O)O

atom  x (Å)   y (Å)   z (Å)
C1    -1.795  -3.404  -0.442
O2    -1.131  -3.471  -1.685
C3    -0.951  -2.191  -2.265
C4    0.057   -1.365  -1.532
C5    -0.218  -0.183  -0.964
C6    0.759   0.617   -0.249
C7    0.475   1.791   0.328
C8    1.485   2.615   1.057
C9    1.014   3.029   2.427
O10   -0.106  2.932   2.850
O11   2.021   3.567   3.147
H12   -2.781  -2.940  -0.552
H13   -1.222  -2.836  0.295
H14   -1.918  -4.425  -0.093
H15   -1.908  -1.658  -2.312
H16   -0.616  -2.382  -3.284
H17   1.057   -1.777  -1.457
H18   -1.227  0.215   -1.030
H19   1.768   0.221   -0.188
H20   -0.533  2.183   0.283
H21   2.435   2.090   1.157
H22   1.699   3.542   0.518
H23   1.637   3.829   3.993

# C=C[C@H](CC)N/C=C\[Si](C)(C)C

atom  x (Å)   y (Å)   z (Å)
C1    -2.215  -2.177  1.486
C2    -1.659  -1.420  2.429
C3    -0.349  -0.692  2.321
C4    -0.473  0.740   2.866
C5    -1.394  1.626   2.040
N6    0.164   -0.752  0.965
C7    1.467   -0.365  0.727
C8    1.978   0.055   -0.447
Si9   1.074   0.225   -2.057
C10   2.264   0.910   -3.321
C11   0.436   -1.443  -2.624
C12   -0.395  1.385   -1.922
H13   -1.730  -2.346  0.534
H14   -3.165  -2.663  1.656
H15   -2.173  -1.293  3.376
H16   0.375   -1.218  2.951
H17   0.524   1.180   2.904
H18   -0.833  0.682   3.896
H19   -1.500  2.607   2.498
H20   -0.993  1.776   1.037
H21   -2.387  1.189   1.945
H22   -0.502  -0.455  0.267
H23   2.104   -0.477  1.600
H24   3.045   0.248   -0.435
H25   3.129   0.257   -3.439
H26   1.785   1.012   -4.297
H27   2.627   1.895   -3.023
H28   1.262   -2.133  -2.802
H29   -0.209  -1.897  -1.869
H30   -0.139  -1.354  -3.547
H31   -0.846  1.528   -2.906
H32   -0.091  2.364   -1.548
H33   -1.180  1.009   -1.264